**Computed bond lengths and angles (gas phase, atoms numbered as in the SMILES, hydrogens last)**

**O=CN[C@@H](CCO)C(=O)O**

| bond | length (Å) |
| --- | --- |
| O1=C2 | 1.219 |
| C2-N3 | 1.347 |
| N3-C4 | 1.441 |
| C4-C5 | 1.544 |
| C5-C6 | 1.509 |
| C6-O7 | 1.435 |
| C4-C8 | 1.525 |
| C8=O9 | 1.204 |
| C8-O10 | 1.328 |

| angle | value (degrees) |
| --- | --- |
| O1-C2-N3 | 123.6 |
| C2-N3-C4 | 120.2 |
| N3-C4-C5 | 112.4 |
| N3-C4-C8 | 107.3 |
| C5-C4-C8 | 112.7 |
| C4-C5-C6 | 112.1 |
| C5-C6-O7 | 107.7 |
| C4-C8-O9 | 122.3 |
| C4-C8-O10 | 115.8 |
| O9-C8-O10 | 121.9 |

**CN(C)[C@@H]1C[C@@H]1C[C@@H]1CCC[C@@H]1C(C)(C)C**

| bond | length (Å) |
| --- | --- |
| C1-N2 | 1.453 |
| N2-C3 | 1.453 |
| N2-C4 | 1.433 |
| C4-C5 | 1.498 |
| C5-C6 | 1.509 |
| C6-C7 | 1.508 |
| C7-C8 | 1.531 |
| C8-C9 | 1.533 |
| C9-C10 | 1.538 |
| C10-C11 | 1.547 |
| C11-C12 | 1.540 |
| C12-C13 | 1.544 |
| C13-C14 | 1.531 |
| C13-C15 | 1.529 |
| C13-C16 | 1.532 |
| C6-C4 | 1.505 |
| C12-C8 | 1.546 |

| angle | value (degrees) |
| --- | --- |
| C1-N2-C3 | 110.4 |
| C1-N2-C4 | 110.4 |
| C3-N2-C4 | 110.6 |
| N2-C4-C5 | 117.9 |
| N2-C4-C6 | 119.2 |
| C5-C4-C6 | 60.3 |
| C4-C5-C6 | 60.1 |
| C5-C6-C7 | 120.3 |
| C5-C6-C4 | 59.6 |
| C7-C6-C4 | 120.9 |
| C6-C7-C8 | 113.1 |
| C7-C8-C9 | 112.5 |
| C7-C8-C12 | 114.9 |
| C9-C8-C12 | 100.2 |